Computed conformers of CC(C)C[C@](N)(C#N)C(=O)O (gas phase, atoms numbered as in the SMILES, hydrogens last, ±0.1 kcal/mol)

conformer: shape | energy above the lowest (kcal/mol)
- 1: C1-C2-C4-C5 -60°; C2-C4-C5-N6 -48°; C4-C5-N6-H21 168°; C4-C5-C9-O10 -138°; C5-C9-O11-H23 176° | 0.00
- 2: C1-C2-C4-C5 -176°; C2-C4-C5-N6 47°; C4-C5-N6-H21 -79°; C4-C5-C9-O10 -134°; C5-C9-O11-H23 177° | 0.30
- 3: C1-C2-C4-C5 -65°; C2-C4-C5-N6 -170°; C4-C5-N6-H21 -171°; C4-C5-C9-O10 -79°; C5-C9-O11-H23 -178° | 0.56
- 4: C1-C2-C4-C5 -168°; C2-C4-C5-N6 -71°; C4-C5-N6-H21 -74°; C4-C5-C9-O10 -128°; C5-C9-O11-H23 178° | 0.87
- 5: C1-C2-C4-C5 -57°; C2-C4-C5-N6 -45°; C4-C5-N6-H21 -60°; C4-C5-C9-O10 35°; C5-C9-O11-H23 -176° | 0.97